Conformers of C=C[C@@H](O/C=C/c1ccncc1)[C@@H]1CO1 (calculated, gas phase, atoms numbered as in the SMILES, hydrogens last, machine-learned potential, ±0.1 kcal/mol):

conformer  shape                                                                                        relative energy (kcal/mol)
1          C1-C2-C3-O4 1°; C2-C3-O4-C5 -158°; C3-O4-C5-C6 -178°; C5-C6-C7-C8 161°; C2-C3-C13-C14 -103°  0.00
2          C1-C2-C3-O4 137°; C2-C3-O4-C5 -77°; C3-O4-C5-C6 3°; C5-C6-C7-C8 22°; C2-C3-C13-C14 40°       0.05
3          C1-C2-C3-O4 143°; C2-C3-O4-C5 -75°; C3-O4-C5-C6 2°; C5-C6-C7-C8 -158°; C2-C3-C13-C14 147°    0.10
4          C1-C2-C3-O4 138°; C2-C3-O4-C5 -79°; C3-O4-C5-C6 2°; C5-C6-C7-C8 -176°; C2-C3-C13-C14 -103°   0.39
5          C1-C2-C3-O4 130°; C2-C3-O4-C5 -146°; C3-O4-C5-C6 -15°; C5-C6-C7-C8 158°; C2-C3-C13-C14 -91°  0.92